Calculated electron affinities of radicals (isolated molecules, 298.15 K, ±2 kJ/mol)

radical                                        anion                                           electron affinity (kJ/mol)
NCC(=O)C(=NO)c1c(F)nc(Br)c2nc([S])n(B(O)O)c12  NCC(=O)C(=NO)c1c(F)nc(Br)c2nc([S-])n(B(O)O)c12  374
[NH]CC(=O)c1nnns1                              [NH-]CC(=O)c1nnns1                              199
N[CH]C(=O)c1nnns1                              N[CH-]C(=O)c1nnns1                              204